Conformers (computed, gas phase, atoms numbered as in the SMILES, hydrogens last, machine-learned potential, ±0.004 eV):

**CO/C(CF)=N/COC(C)=O**

conformer: shape | energy above the lowest (eV)
1: C1-O2-C3-C4 177°; O2-C3-C4-F5 124°; C3-N6-C7-O8 -127°; N6-C7-O8-C9 78°; C7-O8-C9-C10 -176° | 0.000
2: C1-O2-C3-C4 -176°; O2-C3-C4-F5 -124°; C3-N6-C7-O8 127°; N6-C7-O8-C9 -78°; C7-O8-C9-C10 177° | 0.000
3: C1-O2-C3-C4 -176°; O2-C3-C4-F5 -141°; C3-N6-C7-O8 50°; N6-C7-O8-C9 -176°; C7-O8-C9-C10 178° | 0.110
4: C1-O2-C3-C4 -175°; O2-C3-C4-F5 -145°; C3-N6-C7-O8 160°; N6-C7-O8-C9 179°; C7-O8-C9-C10 -180° | 0.114

**CN(C)[C@H]1CCC[C@H]1CO**

1: C1-N2-C4-C5 172°; C7-C8-C9-O10 175°; C8-C9-O10-H27 -52°; hydrogen bond O10-H···N2 1.97 Å | 0.000
2: C1-N2-C4-C5 166°; C7-C8-C9-O10 69°; C8-C9-O10-H27 66°; hydrogen bond O10-H···N2 2.09 Å | 0.025
3: C1-N2-C4-C5 176°; C7-C8-C9-O10 78°; C8-C9-O10-H27 63°; hydrogen bond O10-H···N2 2.13 Å | 0.073
4: C1-N2-C4-C5 178°; C7-C8-C9-O10 -65°; C8-C9-O10-H27 -177° | 0.136
5: C1-N2-C4-C5 84°; C7-C8-C9-O10 61°; C8-C9-O10-H27 57°; hydrogen bond O10-H···N2 1.98 Å | 0.136

**CN(C)[C@H]1CCC[C@@H]1CO**

1: C1-N2-C4-C5 72°; C7-C8-C9-O10 179°; C8-C9-O10-H27 44°; hydrogen bond O10-H···N2 2.00 Å | 0.000
2: C1-N2-C4-C5 56°; C7-C8-C9-O10 64°; C8-C9-O10-H27 61° | 0.109
3: C1-N2-C4-C5 177°; C7-C8-C9-O10 68°; C8-C9-O10-H27 -177° | 0.111
4: C1-N2-C4-C5 177°; C7-C8-C9-O10 71°; C8-C9-O10-H27 -60° | 0.115
5: C1-N2-C4-C5 65°; C7-C8-C9-O10 -70°; C8-C9-O10-H27 -74° | 0.138

**Cc1c(Cl)ccc(NO)c1/N=C(/N)c1ccc(CCO)cn1**

1: C6-C7-N8-O9 33°; C7-N8-O9-H29 -126°; C7-C10-N11-C12 -118°; N11-C12-N13-H30 159°; N11-C12-C14-C15 34° | 0.000
2: C6-C7-N8-O9 33°; C7-N8-O9-H29 -125°; C7-C10-N11-C12 -118°; N11-C12-N13-H30 159°; N11-C12-C14-C15 32° | 0.001
3: C6-C7-N8-O9 29°; C7-N8-O9-H29 -125°; C7-C10-N11-C12 -90°; N11-C12-N13-H30 -13°; N11-C12-C14-C15 -14° | 0.008